Electron affinities of radicals (computed, gas phase, 298.15 K, from a machine-learned potential, ±2 kJ/mol):

radical: anion | electron affinity (kJ/mol)
O=C(O)[CH]c1cncs1: O=C(O)[CH-]c1cncs1 | 212
[O]C(=O)Cc1cncs1: O=C([O-])Cc1cncs1 | 377